Deprotonation enthalpies (computed, isolated molecules, 298.15 K, ±0.5 kcal/mol):

**C=CCOC(=O)C(C)N**

ion formed,atom,deprotonation enthalpy (kcal/mol)
C=CCOC(=O)[C-](C)N,C,370.8
C=CCOC(=O)C(C)[NH-],N,386.0

**C=CCOC(=O)C(N)Br**

ion formed,atom,deprotonation enthalpy (kcal/mol)
C=CCOC(=O)[C-](N)Br,C,365.3